Calculated positions (Å) and forces (eV/Å, ±0.009), one bond to hydrogen stretched or pressed. Atoms in the order of the SMILES, hydrogens last

| molecule | bond | relaxed length (Å) | length (Å) | force on H, away from its neighbour (eV/Å) | energy above the relaxed shape (eV) |
| --- | --- | --- | --- | --- | --- |
| CCC[C@@H](Br)OC(F)(F)F | C1–H11 | 1.091 | 1.003 | 3.688 | 0.147 |

**CCC[C@@H](Br)OC(F)(F)F**

Positions:
C1 2.116 1.651 0.383
C2 1.146 0.570 -0.067
C3 0.065 0.322 0.979
C4 -0.884 -0.773 0.567
Br5 -2.137 -1.161 2.015
O6 -1.595 -0.341 -0.577
C7 -1.876 -1.285 -1.498
F8 -2.575 -0.715 -2.459
F9 -0.763 -1.801 -2.032
F10 -2.572 -2.302 -1.001
H11 2.567 1.396 1.242
H12 1.596 2.594 0.548
H13 2.889 1.821 -0.364
H14 0.678 0.857 -1.009
H15 1.688 -0.360 -0.255
H16 0.515 0.035 1.930
H17 -0.516 1.229 1.155
H18 -0.378 -1.714 0.368

Forces:
C1 -1.534 0.934 -2.969
C2 -0.055 0.011 -0.079
C3 0.012 0.038 0.005
C4 -0.014 -0.026 -0.022
Br5 0.002 0.003 0.002
O6 -0.007 0.005 0.014
C7 0.020 0.027 -0.009
F8 0.007 -0.012 0.009
F9 -0.007 -0.005 -0.002
F10 -0.013 -0.014 -0.001
H11 1.650 -0.960 3.156
H12 -0.028 0.014 -0.067
H13 -0.046 0.020 -0.056
H14 0.003 -0.026 0.010
H15 0.002 -0.002 0.001
H16 -0.003 -0.005 0.003
H17 0.008 -0.008 -0.001
H18 0.003 0.005 0.002